Computed enthalpies of homolysis (isolated molecules, 298.15 K, ±2 kJ/mol):

CC(Br)CO:

| bond | radicals formed | enthalpy of homolysis (kJ/mol) |
| --- | --- | --- |
| C-C | methyl radical ([CH3]) + OC[CH]Br | 383.2 |
| C-Br | C[CH]CO + bromine atom ([Br]) | 304.9 |
| C-C | C[CH]Br + [CH2]O | 366.2 |
| C-O | [CH2]C(C)Br + hydroxyl radical ([OH]) | 391.2 |
| C-H | [CH2]C(Br)CO + hydrogen atom ([H]) | 417.3 |
| C-H | C[C](Br)CO + hydrogen atom ([H]) | 413.0 |
| C-H | CC(Br)[CH]O + hydrogen atom ([H]) | 390.2 |
| O-H | CC(Br)C[O] + hydrogen atom ([H]) | 445.3 |

CC(C#N)CO:

| bond | radicals formed | enthalpy of homolysis (kJ/mol) |
| --- | --- | --- |
| C-C | methyl radical ([CH3]) + N#C[CH]CO | 352.2 |
| C-C | C[CH]CO + [C]#N | 502.6 |
| C-C | C[CH]C#N + [CH2]O | 330.0 |
| C-O | [CH2]C(C)C#N + hydroxyl radical ([OH]) | 401.9 |
| C-H | [CH2]C(C#N)CO + hydrogen atom ([H]) | 430.6 |
| C-H | C[C](C#N)CO + hydrogen atom ([H]) | 383.8 |
| C-H | CC(C#N)[CH]O + hydrogen atom ([H]) | 405.2 |
| O-H | CC(C#N)C[O] + hydrogen atom ([H]) | 443.9 |

CC(C)(C)C(CO)CC(F)(F)F:

| bond | radicals formed | enthalpy of homolysis (kJ/mol) |
| --- | --- | --- |
| C-C | methyl radical ([CH3]) + C[C](C)C(CO)CC(F)(F)F | 354.6 |
| C-C | tert-butyl radical (C[C](C)C) + OC[CH]CC(F)(F)F | 343.7 |
| C-C | CC(C)(C)[CH]CC(F)(F)F + [CH2]O | 346.1 |
| C-O | [CH2]C(CC(F)(F)F)C(C)(C)C + hydroxyl radical ([OH]) | 388.7 |
| C-C | CC(C)(C)[CH]CO + [CH2]C(F)(F)F | 373.6 |
| C-C | [CH2]C(CO)C(C)(C)C + F[C](F)F | 417.8 |
| C-F | CC(C)(C)C(CO)C[C](F)F + fluorine atom ([F]) | 531.8 |
| C-H | [CH2]C(C)(C)C(CO)CC(F)(F)F + hydrogen atom ([H]) | 423.5 |
| C-H | CC(C)(C)[C](CO)CC(F)(F)F + hydrogen atom ([H]) | 403.9 |
| C-H | CC(C)(C)C([CH]O)CC(F)(F)F + hydrogen atom ([H]) | 392.8 |
| O-H | CC(C)(C)C(C[O])CC(F)(F)F + hydrogen atom ([H]) | 434.0 |
| C-H | CC(C)(C)C([CH]C(F)(F)F)CO + hydrogen atom ([H]) | 420.1 |

CC(C)(C)C(CO)CCCl:

| bond | radicals formed | enthalpy of homolysis (kJ/mol) |
| --- | --- | --- |
| C-C | methyl radical ([CH3]) + C[C](C)C(CO)CCCl | 350.7 |
| C-C | tert-butyl radical (C[C](C)C) + OC[CH]CCCl | 344.0 |
| C-C | CC(C)(C)[CH]CCCl + [CH2]O | 345.3 |
| C-O | [CH2]C(CCCl)C(C)(C)C + hydroxyl radical ([OH]) | 386.7 |
| C-C | CC(C)(C)[CH]CO + [CH2]CCl | 360.5 |
| C-C | [CH2]C(CO)C(C)(C)C + [CH2]Cl | 366.6 |
| C-Cl | [CH2]CC(CO)C(C)(C)C + chlorine atom ([Cl]) | 355.4 |
| C-H | [CH2]C(C)(C)C(CO)CCCl + hydrogen atom ([H]) | 423.8 |
| C-H | CC(C)(C)[C](CO)CCCl + hydrogen atom ([H]) | 401.7 |
| C-H | CC(C)(C)C([CH]O)CCCl + hydrogen atom ([H]) | 390.4 |
| O-H | CC(C)(C)C(C[O])CCCl + hydrogen atom ([H]) | 434.1 |
| C-H | CC(C)(C)C([CH]CCl)CO + hydrogen atom ([H]) | 403.7 |
| C-H | CC(C)(C)C(CO)C[CH]Cl + hydrogen atom ([H]) | 408.4 |

CC(C)(C)C(CO)Cc1ccc(F)cc1:

| bond | radicals formed | enthalpy of homolysis (kJ/mol) |
| --- | --- | --- |
| C-C | methyl radical ([CH3]) + C[C](C)C(CO)Cc1ccc(F)cc1 | 353.9 |
| C-C | tert-butyl radical (C[C](C)C) + OC[CH]Cc1ccc(F)cc1 | 346.9 |
| C-C | CC(C)(C)[CH]Cc1ccc(F)cc1 + [CH2]O | 350.6 |
| C-O | [CH2]C(Cc1ccc(F)cc1)C(C)(C)C + hydroxyl radical ([OH]) | 392.9 |
| C-C | CC(C)(C)[CH]CO + [CH2]c1ccc(F)cc1 | 315.8 |
| C-C | [CH2]C(CO)C(C)(C)C + Fc1cc[c]cc1 | 432.9 |
| C-F | CC(C)(C)C(CO)Cc1cc[c]cc1 + fluorine atom ([F]) | 529.6 |
| C-H | [CH2]C(C)(C)C(CO)Cc1ccc(F)cc1 + hydrogen atom ([H]) | 424.9 |
| C-H | CC(C)(C)[C](CO)Cc1ccc(F)cc1 + hydrogen atom ([H]) | 406.9 |
| C-H | CC(C)(C)C([CH]O)Cc1ccc(F)cc1 + hydrogen atom ([H]) | 395.1 |
| O-H | CC(C)(C)C(C[O])Cc1ccc(F)cc1 + hydrogen atom ([H]) | 434.3 |
| C-H | CC(C)(C)C([CH]c1ccc(F)cc1)CO + hydrogen atom ([H]) | 363.3 |
| C-H | CC(C)(C)C(CO)Cc1[c]cc(F)cc1 + hydrogen atom ([H]) | 471.4 |
| C-H | CC(C)(C)C(CO)Cc1c[c]c(F)cc1 + hydrogen atom ([H]) | 480.5 |

CC(C)C(CO)CP(C)C:

| bond | radicals formed | enthalpy of homolysis (kJ/mol) |
| --- | --- | --- |
| C-C | methyl radical ([CH3]) + C[CH]C(CO)CP(C)C | 367.1 |
| C-C | isopropyl radical (C[CH]C) + CP(C)C[CH]CO | 349.4 |
| C-C | CC(C)[CH]CP(C)C + [CH2]O | 349.7 |
| C-O | [CH2]C(CP(C)C)C(C)C + hydroxyl radical ([OH]) | 396.8 |
| C-C | CC(C)[CH]CO + [CH2]P(C)C | 347.9 |
| C-P | [CH2]C(CO)C(C)C + C[P]C | 304.9 |
| C-P | C[P]CC(CO)C(C)C + methyl radical ([CH3]) | 316.4 |
| C-H | [CH2]C(C)C(CO)CP(C)C + hydrogen atom ([H]) | 422.6 |
| C-H | C[C](C)C(CO)CP(C)C + hydrogen atom ([H]) | 402.5 |
| C-H | CC(C)[C](CO)CP(C)C + hydrogen atom ([H]) | 400.1 |
| C-H | CC(C)C([CH]O)CP(C)C + hydrogen atom ([H]) | 392.9 |
| O-H | CC(C)C(C[O])CP(C)C + hydrogen atom ([H]) | 441.6 |
| C-H | CC(C)C([CH]P(C)C)CO + hydrogen atom ([H]) | 392.9 |
| C-H | [CH2]P(C)CC(CO)C(C)C + hydrogen atom ([H]) | 409.9 |

CC(C)C(CO)Cc1ccc(C#N)cc1:

| bond | radicals formed | enthalpy of homolysis (kJ/mol) |
| --- | --- | --- |
| C-C | methyl radical ([CH3]) + C[CH]C(CO)Cc1ccc(C#N)cc1 | 362.0 |
| C-C | isopropyl radical (C[CH]C) + N#Cc1ccc(C[CH]CO)cc1 | 356.0 |
| C-C | CC(C)[CH]Cc1ccc(C#N)cc1 + [CH2]O | 352.1 |
| C-O | [CH2]C(Cc1ccc(C#N)cc1)C(C)C + hydroxyl radical ([OH]) | 391.8 |
| C-C | CC(C)[CH]CO + [CH2]c1ccc(C#N)cc1 | 314.3 |
| C-C | [CH2]C(CO)C(C)C + N#Cc1cc[c]cc1 | 430.9 |
| C-C | CC(C)C(CO)Cc1cc[c]cc1 + [C]#N | 560.3 |
| C-H | [CH2]C(C)C(CO)Cc1ccc(C#N)cc1 + hydrogen atom ([H]) | 421.5 |
| C-H | C[C](C)C(CO)Cc1ccc(C#N)cc1 + hydrogen atom ([H]) | 402.0 |
| C-H | CC(C)[C](CO)Cc1ccc(C#N)cc1 + hydrogen atom ([H]) | 406.5 |
| C-H | CC(C)C([CH]O)Cc1ccc(C#N)cc1 + hydrogen atom ([H]) | 393.6 |
| O-H | CC(C)C(C[O])Cc1ccc(C#N)cc1 + hydrogen atom ([H]) | 434.5 |
| C-H | CC(C)C([CH]c1ccc(C#N)cc1)CO + hydrogen atom ([H]) | 366.8 |
| C-H | CC(C)C(CO)Cc1[c]cc(C#N)cc1 + hydrogen atom ([H]) | 470.0 |
| C-H | CC(C)C(CO)Cc1c[c]c(C#N)cc1 + hydrogen atom ([H]) | 477.7 |

CC(C)C(CO)Cc1cccs1:

| bond | radicals formed | enthalpy of homolysis (kJ/mol) |
| --- | --- | --- |
| C-C | methyl radical ([CH3]) + C[CH]C(CO)Cc1cccs1 | 363.9 |
| C-C | isopropyl radical (C[CH]C) + OC[CH]Cc1cccs1 | 361.2 |
| C-C | CC(C)[CH]Cc1cccs1 + [CH2]O | 354.2 |
| C-O | [CH2]C(Cc1cccs1)C(C)C + hydroxyl radical ([OH]) | 392.4 |
| C-C | CC(C)[CH]CO + [CH2]c1cccs1 | 308.4 |
| C-C | [CH2]C(CO)C(C)C + [c]1cccs1 | 451.4 |
| C-H | [CH2]C(C)C(CO)Cc1cccs1 + hydrogen atom ([H]) | 424.5 |
| C-H | C[C](C)C(CO)Cc1cccs1 + hydrogen atom ([H]) | 402.7 |
| C-H | CC(C)[C](CO)Cc1cccs1 + hydrogen atom ([H]) | 406.5 |
| C-H | CC(C)C([CH]O)Cc1cccs1 + hydrogen atom ([H]) | 399.6 |
| O-H | CC(C)C(C[O])Cc1cccs1 + hydrogen atom ([H]) | 436.8 |
| C-H | CC(C)C([CH]c1cccs1)CO + hydrogen atom ([H]) | 354.9 |
| C-H | CC(C)C(CO)Cc1[c]ccs1 + hydrogen atom ([H]) | 482.4 |
| C-H | CC(C)C(CO)Cc1c[c]cs1 + hydrogen atom ([H]) | 481.5 |
| C-H | CC(C)C(CO)Cc1cc[c]s1 + hydrogen atom ([H]) | 492.3 |